Computed effects of one substituent (gas phase, 298.15 K, ±2 kJ/mol)

Bond dissociation enthalpy

substituent,molecule,product,bond dissociation enthalpy (kJ/mol)
tert-butyl,CC(C)(C)CC(O)Br,CC(C)(C)C[C](O)Br + [H],396
H,CC(O)Br,C[C](O)Br + [H],397
4-cyanophenyl,N#Cc1ccc(CC(O)Br)cc1,N#Cc1ccc(C[C](O)Br)cc1 + [H],399
2-oxopropyl,CC(=O)CCC(O)Br,CC(=O)CC[C](O)Br + [H],399
nitro,O=[N+]([O-])CC(O)Br,O=[N+]([O-])C[C](O)Br + [H],402

substituent,molecule,product,bond dissociation enthalpy (kJ/mol)
vinyl,C=CCCCCC(=O)O,C=C[CH]CCCC(=O)O + [H],358
cyclopropyl,O=C(O)CCCCC1CC1,O=C(O)CCC[CH]C1CC1 + [H],407
chloro,O=C(O)CCCCCl,O=C(O)CCC[CH]Cl + [H],408
isopropyl,CC(C)CCCCC(=O)O,CC(C)[CH]CCCC(=O)O + [H],415
H,CCCCC(=O)O,[CH2]CCCC(=O)O + [H],424

Proton affinity

substituent,molecule,product,proton affinity (kJ/mol)
fluoromethyl,CS(=O)COC(=S)CCF,CS(=O)COC(=[SH+])CCF,845
methyl,CCC(=S)OCS(C)=O,CCC(=[SH+])OCS(C)=O,861
4-(trifluoromethyl)phenyl,CS(=O)COC(=S)Cc1ccc(C(F)(F)F)cc1,CS(=O)COC(=[SH+])Cc1ccc(C(F)(F)F)cc1,861
carboxy,CS(=O)COC(=S)CC(=O)O,CS(=O)COC(=[SH+])CC(=O)O,861
isopropyl,CC(C)CC(=S)OCS(C)=O,CC(C)CC(=[SH+])OCS(C)=O,868